Calculated positions (Å), relaxed molecules. Atoms in no particular order

atom x y z
H1 0.575 -2.513 1.555
S2 -2.157 2.499 -1.118
H3 1.765 -0.008 -0.907
H4 0.168 1.428 -2.100
O5 -3.153 1.290 -1.148
O6 -0.898 -0.191 -1.517
O7 -0.904 1.856 -0.392
C8 -0.123 0.926 -1.182
O9 -2.692 3.451 -0.232
H10 -1.667 -1.501 -0.108
C11 1.183 -1.722 1.111
H12 1.570 -0.690 2.974
C13 2.127 -1.154 2.160
H14 2.756 -1.934 2.585
H15 2.783 -0.395 1.732
C16 0.979 0.425 -0.286
H17 1.399 1.222 0.320
H18 -0.308 -0.188 1.311
H19 -0.276 -2.091 -1.043
C20 -0.700 -1.230 -0.526
H21 1.756 -2.184 0.303
H22 -2.675 0.543 -1.556
C23 0.265 -0.666 0.513
O24 -1.776 2.827 -2.445

Bonds of each atom but hydrogen, with their lengths:
S2: O5 1.567, O7 1.584, O9 1.406, O24 1.419
O5: S2 1.567, H22 0.976
O6: C8 1.400, C20 1.449
O7: S2 1.584, C8 1.449
C8: H4 1.086, O6 1.400, O7 1.449, C16 1.506
O9: S2 1.406
C11: H1 1.092, C13 1.521, H21 1.093, C23 1.522
C13: C11 1.521, H12 1.090, H14 1.088, H15 1.091
C16: H3 1.091, C8 1.506, H17 1.086, C23 1.529
C20: O6 1.449, H10 1.088, H19 1.090, C23 1.526
C23: C11 1.522, C16 1.529, H18 1.093, C20 1.526
O24: S2 1.419

Double bonds: S2=O9, S2=O24

C8 [C@@H]: H4, O7, C16 clockwise seen from O6

SMILES: CC[C@@H]1CO[C@@H](OS(=O)(=O)O)C1

Atoms in the order of the SMILES: C13, C11, C23, C20, O6, C8, O7, S2, O24, O9, O5, C16

atom x y z
H1 -3.701 0.755 0.253
H2 -0.363 -2.390 -1.282
H3 0.334 -0.127 -1.825
O4 -0.217 -1.461 0.578
H5 3.343 0.475 1.133
H6 -1.141 1.323 0.396
H7 2.940 2.678 -0.266
C8 2.436 1.084 1.195
O9 -2.086 -0.765 -1.913
H10 2.597 1.778 2.022
C11 2.267 1.848 -0.085
H12 -1.239 1.779 -1.296
H13 1.275 2.149 -1.902
H14 -2.803 -0.525 1.058
C15 0.368 0.413 -0.874
H16 -3.965 -0.940 -0.233
C17 1.232 0.194 1.483
C18 -2.118 -0.095 -0.901
C19 1.347 1.547 -1.003
H20 0.395 0.800 1.834
H21 0.703 -3.189 -0.093
H22 1.682 -1.119 -0.137
H23 1.457 -0.528 2.266
C24 -1.047 0.941 -0.620
C25 0.817 -0.553 0.230
C26 -0.226 -2.626 -0.226
H27 -1.063 -3.234 0.106
C28 -3.229 -0.216 0.103

Bonds of each atom but hydrogen, with their lengths:
O4: C25 1.419, C26 1.416
C8: H5 1.094, H10 1.092, C11 1.500, C17 1.525
O9: C18 1.214
C11: H7 1.084, C8 1.500, C19 1.334
C15: H3 1.094, C19 1.504, C24 1.532, C25 1.534
C17: C8 1.525, H20 1.091, H23 1.089, C25 1.517
C18: O9 1.214, C24 1.516, C28 1.502
C19: C11 1.334, H13 1.084, C15 1.504
C24: H6 1.090, H12 1.094, C15 1.532, C18 1.516
C25: O4 1.419, C15 1.534, C17 1.517, H22 1.097
C26: H2 1.091, O4 1.416, H21 1.094, H27 1.086
C28: H1 1.090, H14 1.090, H16 1.086, C18 1.502

Double bonds: O9=C18, C11=C19

SMILES: CO[C@@H]1CCC=C[C@@H]1CC(C)=O

Atoms in the order of the SMILES: C26, O4, C25, C17, C8, C11, C19, C15, C24, C18, C28, O9

atom x y z
C1 0.682 -0.198 0.854
C2 -0.532 -0.648 -2.481
C3 -0.594 1.347 2.339
H4 -1.542 1.852 2.521
H5 0.925 -0.854 1.694
H6 -1.941 -1.140 0.342
H7 -1.553 -1.263 2.061
H8 -0.780 -0.103 -3.382
H9 2.186 -2.075 -1.246
C10 -1.788 -0.564 1.254
C11 0.440 -0.236 -1.662
H12 -0.908 1.096 0.240
H13 -2.731 -0.075 1.499
C14 0.770 -1.023 -0.419
C15 -0.672 0.463 1.101
H16 2.319 0.761 -1.887
H17 1.063 1.759 -1.177
H18 -1.106 -1.539 -2.263
H19 -0.359 0.748 3.221
C20 1.256 0.993 -1.929
H21 1.022 1.410 -2.907
H22 0.080 -1.870 -0.355
O23 2.113 -1.510 -0.473
H24 0.181 2.107 2.235
H25 1.466 0.563 0.817

Bonds of each atom but hydrogen, with their lengths:
C1: H5 1.093, C14 1.520, C15 1.527, H25 1.093
C2: H8 1.082, C11 1.336, H18 1.082
C3: H4 1.089, C15 1.523, H19 1.092, H24 1.090
C10: H6 1.089, H7 1.093, H13 1.090, C15 1.524
C11: C2 1.336, C14 1.508, C20 1.499
C14: C1 1.520, C11 1.508, H22 1.094, O23 1.430
C15: C1 1.527, C3 1.523, C10 1.524, H12 1.094
C20: C11 1.499, H16 1.089, H17 1.091, H21 1.089
O23: H9 0.960, C14 1.430

Double bond: C2=C11

C14 [C@@H]: H22, O23, C1 clockwise seen from C11

SMILES: C=C(C)[C@@H](O)CC(C)C

Atoms in the order of the SMILES: C2, C11, C20, C14, O23, C1, C15, C10, C3